Calculated reaction thermochemistry (gas phase, 298.15 K, machine-learned potential, ±3 kJ/mol):

reaction,type,heat of reaction (kJ/mol),ΔG (kJ/mol)
CC(CCCl)c1ccc([N+](=O)[O-])cc1 + Cl (hydrogen chloride) = CCC(C)c1ccc([N+](=O)[O-])cc1 + ClCl (chlorine),reverse of the chlorination of a saturated carbon,122,118